# Conformers, calculated (isolated molecules, atoms numbered as in the SMILES, hydrogens last, machine-learned potential, ±0.004 eV)

## N#Cc1nnn(C(=O)CNC(=O)N[C@@]23CSCCCC[C@@H]2C3)n1

conformer: shape | relative energy (eV)
1: N5-N6-C7-O8 3°; N6-C7-C9-N10 169°; C7-C9-N10-C11 -65°; C9-N10-C11-O12 -12°; N10-C11-N13-C14 -160° | 0.000
2: N5-N6-C7-O8 -164°; N6-C7-C9-N10 51°; C7-C9-N10-C11 78°; C9-N10-C11-O12 8°; N10-C11-N13-C14 26° | 0.036
3: N5-N6-C7-O8 171°; N6-C7-C9-N10 -57°; C7-C9-N10-C11 -117°; C9-N10-C11-O12 6°; N10-C11-N13-C14 -167° | 0.061
4: N5-N6-C7-O8 -151°; N6-C7-C9-N10 43°; C7-C9-N10-C11 42°; C9-N10-C11-O12 9°; N10-C11-N13-C14 17° | 0.174
5: N5-N6-C7-O8 -176°; N6-C7-C9-N10 169°; C7-C9-N10-C11 -65°; C9-N10-C11-O12 -12°; N10-C11-N13-C14 -161° | 0.199

## N#Cc1nnn(C(=O)CNC(=O)N[C@@]23CSCCCC[C@H]2C3)n1

1: N5-N6-C7-O8 178°; N6-C7-C9-N10 -164°; C7-C9-N10-C11 65°; C9-N10-C11-O12 10°; N10-C11-N13-C14 -171° | 0.000
2: N5-N6-C7-O8 -2°; N6-C7-C9-N10 -169°; C7-C9-N10-C11 69°; C9-N10-C11-O12 16°; N10-C11-N13-C14 26° | 0.009
3: N5-N6-C7-O8 2°; N6-C7-C9-N10 171°; C7-C9-N10-C11 -66°; C9-N10-C11-O12 -16°; N10-C11-N13-C14 -163° | 0.040
4: N5-N6-C7-O8 -177°; N6-C7-C9-N10 161°; C7-C9-N10-C11 -65°; C9-N10-C11-O12 -10°; N10-C11-N13-C14 176° | 0.113

## N#Cc1nnn(C(=O)COC(F)(F)F)n1

1: N5-N6-C7-O8 180°; N6-C7-C9-O10 180°; C7-C9-O10-C11 -96°; C9-O10-C11-F12 -67° | 0.000
2: N5-N6-C7-O8 0°; N6-C7-C9-O10 180°; C7-C9-O10-C11 97°; C9-O10-C11-F12 67° | 0.012
3: N5-N6-C7-O8 -180°; N6-C7-C9-O10 180°; C7-C9-O10-C11 -180°; C9-O10-C11-F12 60° | 0.016
4: N5-N6-C7-O8 0°; N6-C7-C9-O10 -180°; C7-C9-O10-C11 180°; C9-O10-C11-F12 180° | 0.027
5: N5-N6-C7-O8 165°; N6-C7-C9-O10 -64°; C7-C9-O10-C11 173°; C9-O10-C11-F12 179° | 0.067